Computed acidities (gas phase, 298.15 K, machine-learned potential, ±0.5 kcal/mol)

**CC#CCC=CC(N)=O**

ion formed: atom; deprotonation enthalpy (kcal/mol)
- CC#CCC=CC([NH-])=O: N; 358.0

**CCC1CCOC1=O**

- CC[C-]1CCOC1=O: C; 368.5

**CC(=O)C1COCO1**

- [CH2-]C(=O)C1COCO1: C; 359.8
- CC(=O)[C-]1COCO1: C; 363.1

**Fc1nnn[nH]1**

- Fc1nnn[n-]1: N; 320.2

**CC#Cc1ccc(S(C)(=O)=O)cc1**

- [CH2-]S(=O)(=O)c1ccc(C#CC)cc1: C; 361.9

**CCC(N)CN**

- CCC([NH-])CN: N; 388.8
- CCC(N)C[NH-]: N; 390.8